Enthalpies of isomers (computed, gas phase, 298.15 K)

C8H15ClN6O2S2 (±1.2 kJ/mol)

isomer: relative enthalpy (kJ/mol)
CN(C)[C@](O)(SCNN)N1CS[C@@H](Cl)c2onnc21: 0
CN(C)[C@](O)(SCNN)N1CS[C@H](Cl)c2onnc21: 22

C15H24N2O3 (±1.3 kJ/mol)

C#CN1CO[C@]2([C@@H](O)C3CCCC3)CNCCCO[C@H]12: 0
C#CN1CO[C@]2([C@H](O)C3CCCC3)CNCCCO[C@H]12: 5
C#CN1CO[C@]2([C@@H](O)C3CCCC3)CNCCCO[C@@H]12: 14
C#CN1CO[C@]2([C@H](O)C3CCCC3)CNCCCO[C@@H]12: 26

C5H7NO5 (±0.9 kJ/mol)

CO[C@H]1C[C@H]([N+](=O)[O-])OC1=O: 0
CO[C@H]1C[C@@H]([N+](=O)[O-])OC1=O: 5

C8H10F3NO2 (±1 kJ/mol)

C=C[C@H](C[C@@H](C=C)C(F)(F)F)[N+](=O)[O-]: 0
C=C[C@@H](C[C@@H](C=C)C(F)(F)F)[N+](=O)[O-]: 2

C12H21NO (±3 kJ/mol)

C1CO[C@H]2CCC[C@]23CNCC[C@H]3C1: 0
O=C[C@H]1CCNCC[C@@H]2CCCC[C@H]21: 2
C1COC[C@]23CCC[C@H]2CNC[C@@H]3C1: 11
C1C[C@@H]2CCC[C@]2(CNC2COC2)C1: 88

C7H12FNO (±0.8 kJ/mol)

CC(C)CC(=O)/N=C/CF: 0
CC(C)CC(=O)/N=C\CF: 3